# Computed vibrations of O/N=C/[C@H]1O[C@H]2CC[C@@H]2S[C@@H]2CCCC[C@H]12, C12H19NO2S (isolated molecules, harmonic)

Harmonic vibrations (cm^-1): 33, 70, 90, 123, 170, 189, 199, 225, 254, 263, 275, 295, 323, 351, 371, 398, 405, 423, 458, 477, 505, 541, 612, 623, 657, 755, 759, 820, 823, 846, 885, 908, 911, 919, 947, 957, 961, 995, 1003, 1018, 1030, 1046, 1056, 1087, 1106, 1110, 1114, 1131, 1148, 1181, 1187, 1210, 1222, 1237, 1249, 1255, 1259, 1264, 1272, 1278, 1296, 1306, 1319, 1324, 1344, 1355, 1367, 1378, 1389, 1395, 1406, 1426, 1453, 1490, 1490, 1494, 1500, 1509, 1511, 1712, 3001, 3021, 3023, 3025, 3031, 3035, 3041, 3056, 3073, 3077, 3079, 3079, 3081, 3081, 3091, 3132, 3142, 3153, 3844
Zero-point energy: 794.4 kJ/mol
Entropy at 298.15 K (vibrations below 60 cm^-1 counted as 60): 499.3 J/(mol K)
Rotational constants (GHz): 0.645, 0.399, 0.271